**Computed isomers (gas phase, 298.15 K)**

C6H6BrNS (±0.19 kcal/mol)

isomer: relative enthalpy (kcal/mol)
- C=C[C@@H](C#N)S/C=C\Br: 0.0
- C=C[C@@H](C#N)S/C=C/Br: 1.0

C6H9NO2 (±0.4 kcal/mol)

- C#CCC[C@@H](C)ON=O: 97.6
- COC(=O)[C@@H](C)CC#N: 0.0
- CN(C)C#CCC(=O)O: 42.8
- C#CCC[C@@H](C)[N+](=O)[O-]: 96.7

C11H15N (±0.2 kcal/mol)

- CC[C@@H]1C[C@H]1c1ccc(N)cc1: 0.0
- CC[C@@H]1C[C@@H]1c1ccc(N)cc1: 0.8

C10H10O (±0.2 kcal/mol)

- C=C/C=C(/C=C)C(=O)C#CC: 2.3
- C=C/C=C(\C=C)C(=O)C#CC: 0.0

C6H15NO2Si (±0.5 kcal/mol)

- CO/C(C[SiH3])=N/CCCO: 0.0
- COC/C(=N\O)[Si](C)(C)C: 5.3

C6H12ClN (±0.18 kcal/mol)

- CN(C)[C@H]1C[C@H](Cl)C1: 0.9
- CN(C)[C@H]1C[C@@H](Cl)C1: 0.0

C8H16N2O3 (±0.6 kcal/mol)

- C[C@@H](CN(C)C)OC(=O)CC(N)=O: 10.4
- CN(C)CC(=O)N(C)CCC(=O)O: 17.6
- COC(=O)CN(C)C(=O)CN(C)C: 28.4
- CO/C(CC(C)(C)C)=N/C[N+](=O)[O-]: 91.5
- CN(C[N+](=O)[O-])C(=O)CC(C)(C)C: 73.6
- CC(=O)NC[C@@H](C)OC(=O)CCN: 0.0

C12H26N2O (±0.7 kcal/mol)

- CC(C)C[C@@H](CN)C(=O)NCC(C)(C)C: 0.0
- C[C@@H](O)[C@H]1CCCC[C@@H]1N(N)C(C)(C)C: 36.9